**Computed reaction enthalpies from bond strengths (gas phase, 298.15 K, bond dissociation enthalpies in kJ/mol, from a machine-learned potential, ±3 kJ/mol)**

CSCOC(=O)c1cccc(C(C)C)c1 + ammonia (N) -> CC(C)N + CSCOC(=O)c1ccccc1
Broken: C-C in CSCOC(=O)c1cccc(C(C)C)c1 421.8, N-H in ammonia (N) 448.6
Formed: C-N in CC(C)N 359.6, C-H in CSCOC(=O)c1ccccc1 470.4
ΔH = 870.4 - 830.0 = 40.4 kJ/mol

CSCOC(=O)c1cccc(C=O)c1 + hydrogen peroxide (OO) -> water (O) + CSCOC(=O)c1cccc(C(=O)O)c1
Broken: H-C in CSCOC(=O)c1cccc(C=O)c1 381.1, O-O in hydrogen peroxide (OO) 209.5
Formed: H-O in water (O) 496.4, C-O in CSCOC(=O)c1cccc(C(=O)O)c1 458.7
ΔH = 590.6 - 955.1 = -364.5 kJ/mol